Conformers (calculated, gas phase, atoms numbered as in the SMILES, hydrogens last, ±0.4 kJ/mol)

C[C@]1(S(N)(=O)=O)O[C@@H](N)CCS1:

conformer	shape	ΔE (kJ/mol)
1	C1-C2-S3-N4 -171°; C2-S3-N4-H16 63°; O7-C8-N9-H19 62°; C1 on C2 axial; S3 on C2 equatorial; N9 on C8 equatorial	0.0
2	C1-C2-S3-N4 61°; C2-S3-N4-H16 -133°; O7-C8-N9-H19 60°	5.9
3	C1-C2-S3-N4 175°; C2-S3-N4-H16 117°; O7-C8-N9-H19 -59°	8.9
4	C1-C2-S3-N4 59°; C2-S3-N4-H16 100°; O7-C8-N9-H19 -58°	9.2
5	C1-C2-S3-N4 -59°; C2-S3-N4-H16 115°; O7-C8-N9-H19 -54°; hydrogen bond N9-H···O6 2.16 Å	9.8

C[C@]1(S)C[C@](C(=O)S)(C(=O)[N+](=O)[O-])C[C@@H]1[C@H](N)CO:

conformer	shape	ΔE (kJ/mol)
1	C1-C2-S3-H23 -52°; C4-C5-C6-O7 -152°; C5-C6-S8-H26 171°; C4-C5-C9-O10 -104°; C5-C9-N11-O12 -9°	0.0
2	C1-C2-S3-H23 176°; C4-C5-C6-O7 -88°; C5-C6-S8-H26 -172°; C4-C5-C9-O10 -6°; C5-C9-N11-O12 -178°	8.5
3	C1-C2-S3-H23 -98°; C4-C5-C6-O7 -88°; C5-C6-S8-H26 -172°; C4-C5-C9-O10 -4°; C5-C9-N11-O12 1°	8.7
4	C1-C2-S3-H23 98°; C4-C5-C6-O7 -152°; C5-C6-S8-H26 172°; C4-C5-C9-O10 -105°; C5-C9-N11-O12 173°	11.2
5	C1-C2-S3-H23 -166°; C4-C5-C6-O7 15°; C5-C6-S8-H26 177°; C4-C5-C9-O10 -113°; C5-C9-N11-O12 11°	13.3

C[C@]1(S)C[C@H]2CC[C@H]2C[C@H]1C(=O)Oc1nocc1C(=O)[Si](C)(C)C:

conformer	shape	ΔE (kJ/mol)
1	C1-C2-S3-H28 50°; C9-C10-C11-O12 -143°; C10-C11-O13-C14 -178°; C11-O13-C14-N15 118°; C17-C18-C19-O20 166°	0.0
2	C1-C2-S3-H28 64°; C9-C10-C11-O12 47°; C10-C11-O13-C14 170°; C11-O13-C14-N15 119°; C17-C18-C19-O20 174°	1.6
3	C1-C2-S3-H28 -71°; C9-C10-C11-O12 48°; C10-C11-O13-C14 170°; C11-O13-C14-N15 124°; C17-C18-C19-O20 163°	10.1
4	C1-C2-S3-H28 53°; C9-C10-C11-O12 -139°; C10-C11-O13-C14 -177°; C11-O13-C14-N15 124°; C17-C18-C19-O20 166°	10.1
5	C1-C2-S3-H28 176°; C9-C10-C11-O12 -153°; C10-C11-O13-C14 -169°; C11-O13-C14-N15 -122°; C17-C18-C19-O20 -168°	10.9

C[C@]1(S)C[C@H]2CC[C@H]2C[C@@H]1C(=O)Oc1nocc1C(=O)[Si](C)(C)C:

conformer	shape	ΔE (kJ/mol)
1	C1-C2-S3-H28 54°; C9-C10-C11-O12 -72°; C10-C11-O13-C14 -172°; C11-O13-C14-N15 -117°; C17-C18-C19-O20 -173°	0.0
2	C1-C2-S3-H28 54°; C9-C10-C11-O12 99°; C10-C11-O13-C14 173°; C11-O13-C14-N15 119°; C17-C18-C19-O20 167°	4.5
3	C1-C2-S3-H28 57°; C9-C10-C11-O12 -46°; C10-C11-O13-C14 166°; C11-O13-C14-N15 -67°; C17-C18-C19-O20 3°	6.6
4	C1-C2-S3-H28 -47°; C9-C10-C11-O12 -107°; C10-C11-O13-C14 171°; C11-O13-C14-N15 118°; C17-C18-C19-O20 176°	8.6
5	C1-C2-S3-H28 63°; C9-C10-C11-O12 -21°; C10-C11-O13-C14 -169°; C11-O13-C14-N15 -121°; C17-C18-C19-O20 -174°	11.5